One bond to hydrogen stretched or pressed: calculated positions (nm) and forces (kJ/mol/nm, ±9); atoms in the order of the SMILES, hydrogens last

molecule,bond,relaxed length (nm),length (nm),"force on H, away from its neighbour (kJ/mol/nm)",energy above the relaxed shape (kJ/mol)
C=C(CCO)CO/C=C\N(C)C,C11–H25,0.1088,0.0957,6160,35.2
C(=Cc1ccccc1)=Cc1ccccc1,C11–H23,0.1082,0.1299,-3991,52.8

C=C(CCO)CO/C=C\N(C)C

C1: at (-0.0230, -0.2259, -0.2708); force (15, 20, -27)
C2: at (-0.0881, -0.1808, -0.1634); force (-8, -2, 24)
C3: at (-0.1301, -0.2732, -0.0521); force (26, -22, -26)
C4: at (-0.0513, -0.2598, 0.0784); force (10, 10, -7)
O5: at (-0.0882, -0.1478, 0.1559); force (-2, -2, -2)
C6: at (-0.1234, -0.0352, -0.1552); force (34, 6, 0)
O7: at (-0.0437, 0.0271, -0.0542); force (-28, -1, -11)
C8: at (-0.0741, 0.1606, -0.0363); force (43, -12, 11)
C9: at (0.0058, 0.2493, 0.0247); force (7, 1, -4)
N10: at (0.1338, 0.2365, 0.0769); force (-137, 57, -51)
C11: at (0.1822, 0.1032, 0.1087); force (-5609, -475, -1562)
C12: at (0.1637, 0.3321, 0.1821); force (-7, -36, -18)
H13: at (0.0014, -0.3307, -0.2819); force (0, -4, 1)
H14: at (0.0073, -0.1591, -0.3504); force (-10, -13, 17)
H15: at (-0.2357, -0.2581, -0.0287); force (-22, 4, 8)
H16: at (-0.1187, -0.3759, -0.0876); force (0, 18, 5)
H17: at (0.0560, -0.2586, 0.0561); force (-13, 0, 0)
H18: at (-0.0714, -0.3470, 0.1403); force (-5, -3, 7)
H19: at (-0.0692, -0.0698, 0.1024); force (8, -2, 4)
H20: at (-0.1043, 0.0140, -0.2507); force (-6, -5, 4)
H21: at (-0.2291, -0.0228, -0.1295); force (-17, 3, 5)
H22: at (-0.1701, 0.1925, -0.0742); force (-18, 7, -7)
H23: at (-0.0346, 0.3494, 0.0310); force (-7, 13, 0)
H24: at (0.1754, 0.0390, 0.0217); force (-90, -18, -26)
H25: at (0.2740, 0.1101, 0.1350); force (5904, 467, 1693)
H26: at (0.1257, 0.0574, 0.1909); force (-90, -14, -48)
H27: at (0.2711, 0.3341, 0.1990); force (26, 6, 12)
H28: at (0.1319, 0.4315, 0.1517); force (5, 0, -2)
H29: at (0.1141, 0.3068, 0.2767); force (-8, -1, 4)

C(=Cc1ccccc1)=Cc1ccccc1

C1: at (-0.0119, 0.1032, 0.0964); force (39, 19, -29)
C2: at (0.0744, 0.1752, 0.0285); force (-19, -23, 24)
C3: at (0.0728, 0.1935, -0.1174); force (6, 8, -5)
C4: at (0.1668, 0.2782, -0.1764); force (-1, -7, -18)
C5: at (0.1683, 0.2976, -0.3141); force (-20, -11, -10)
C6: at (0.0756, 0.2324, -0.3945); force (10, 9, 26)
C7: at (-0.0185, 0.1477, -0.3364); force (-13, -19, -27)
C8: at (-0.0200, 0.1283, -0.1991); force (13, 6, 15)
C9: at (-0.0980, 0.0302, 0.1633); force (3, 15, -12)
C10: at (-0.0826, -0.1133, 0.1920); force (-181, 218, 70)
C11: at (-0.1762, -0.1770, 0.2735); force (-2708, 1820, 1343)
C12: at (-0.1639, -0.3122, 0.3034); force (-189, 68, 112)
C13: at (-0.0578, -0.3855, 0.2518); force (40, 23, -38)
C14: at (0.0359, -0.3228, 0.1698); force (16, 6, -5)
C15: at (0.0237, -0.1879, 0.1400); force (-25, -59, 31)
H16: at (0.1536, 0.2257, 0.0830); force (-6, -1, -2)
H17: at (0.2390, 0.3290, -0.1139); force (10, 6, 12)
H18: at (0.2417, 0.3635, -0.3583); force (1, 0, -1)
H19: at (0.0766, 0.2472, -0.5016); force (-1, 1, -11)
H20: at (-0.0907, 0.0964, -0.3985); force (11, 12, 11)
H21: at (-0.0928, 0.0621, -0.1541); force (-11, -4, 3)
H22: at (-0.1876, 0.0780, 0.2016); force (3, -23, 4)
H23: at (-0.2754, -0.1087, 0.3221); force (3053, -2084, -1505)
H24: at (-0.2370, -0.3600, 0.3670); force (4, -8, -2)
H25: at (-0.0478, -0.4906, 0.2750); force (-19, 17, 3)
H26: at (0.1185, -0.3794, 0.1290); force (-7, -1, 2)
H27: at (0.0963, -0.1393, 0.0762); force (-11, 11, 8)